Conformers, calculated (isolated molecules, atoms numbered as in the SMILES, hydrogens last, ±0.4 kJ/mol):

O=C(CF)NCCO

| conformer | shape | energy above the lowest (kJ/mol) |
| --- | --- | --- |
| 1 | O1-C2-C3-F4 179°; O1-C2-N5-C6 -5°; C2-N5-C6-C7 63°; N5-C6-C7-O8 -86°; C6-C7-O8-H16 47°; hydrogen bond O8-H···O1 1.87 Å | 0.0 |
| 2 | O1-C2-C3-F4 178°; O1-C2-N5-C6 -3°; C2-N5-C6-C7 -118°; N5-C6-C7-O8 -61°; C6-C7-O8-H16 173° | 4.1 |
| 3 | O1-C2-C3-F4 -180°; O1-C2-N5-C6 -1°; C2-N5-C6-C7 -140°; N5-C6-C7-O8 -56°; C6-C7-O8-H16 -74° | 6.5 |
| 4 | O1-C2-C3-F4 -179°; O1-C2-N5-C6 0°; C2-N5-C6-C7 -82°; N5-C6-C7-O8 180°; C6-C7-O8-H16 -75° | 9.0 |

16
O=C(CF)NCCO conformer 1, 0.0 kJ/mol
O -0.292 1.372 0.941
C -0.793 0.790 -0.014
C -2.206 1.144 -0.420
F -2.624 0.419 -1.524
N -0.192 -0.157 -0.743
C 1.198 -0.561 -0.559
C 1.505 -1.183 0.799
O 1.800 -0.239 1.796
H -2.875 0.930 0.411
H -2.245 2.203 -0.661
H -0.721 -0.542 -1.506
H 1.852 0.300 -0.702
H 1.409 -1.285 -1.345
H 0.671 -1.833 1.088
H 2.392 -1.807 0.695
H 1.122 0.450 1.744

16
O=C(CF)NCCO conformer 2, 4.1 kJ/mol
O 1.598 -1.035 1.341
C 1.301 -0.741 0.195
C 1.955 -1.489 -0.947
F 1.492 -1.071 -2.184
N 0.429 0.219 -0.162
C -0.317 0.983 0.812
C -1.801 0.759 0.650
O -2.140 1.199 -0.660
H 3.029 -1.325 -0.904
H 1.743 -2.550 -0.836
H 0.221 0.338 -1.139
H -0.100 2.045 0.692
H 0.014 0.664 1.797
H -2.030 -0.301 0.776
H -2.342 1.333 1.407
H -3.053 0.972 -0.837

16
O=C(CF)NCCO conformer 3, 6.5 kJ/mol
O 1.923 0.116 1.430
C 1.506 0.227 0.290
C 2.496 0.370 -0.846
F 1.869 0.495 -2.076
N 0.208 0.230 -0.063
C -0.852 0.084 0.907
C -1.945 -0.799 0.345
O -2.442 -0.292 -0.887
H 3.134 -0.510 -0.867
H 3.101 1.257 -0.672
H -0.033 0.331 -1.034
H -0.424 -0.350 1.808
H -1.264 1.062 1.172
H -2.746 -0.913 1.078
H -1.544 -1.785 0.116
H -2.986 0.475 -0.702

16
O=C(CF)NCCO conformer 4, 9.0 kJ/mol
O -0.531 0.374 -1.781
C -1.088 0.039 -0.750
C -2.475 -0.563 -0.813
F -2.967 -0.863 0.449
N -0.559 0.165 0.481
C 0.761 0.730 0.670
C 1.853 -0.304 0.440
O 3.139 0.261 0.618
H -3.146 0.148 -1.288
H -2.437 -1.480 -1.397
H -1.103 -0.150 1.263
H 0.834 1.131 1.678
H 0.884 1.549 -0.039
H 1.765 -1.106 1.172
H 1.736 -0.735 -0.556
H 3.334 0.804 -0.147

O=C(CF)NCF

| conformer | shape | energy above the lowest (kJ/mol) |
| --- | --- | --- |
| 1 | O1-C2-C3-F4 180°; O1-C2-N5-C6 -6°; C2-N5-C6-F7 -91° | 0.0 |
| 2 | O1-C2-C3-F4 -133°; O1-C2-N5-C6 -161°; C2-N5-C6-F7 75° | 19.6 |
| 3 | O1-C2-C3-F4 1°; O1-C2-N5-C6 168°; C2-N5-C6-F7 -74° | 25.6 |

12
O=C(CF)NCF conformer 1, 0.0 kJ/mol
O -0.751 1.087 -1.171
C 0.018 0.302 -0.661
C 1.300 -0.068 -1.373
F 2.057 -0.970 -0.643
N -0.186 -0.321 0.533
C -1.290 0.009 1.356
F -0.954 1.006 2.257
H 1.053 -0.514 -2.333
H 1.886 0.835 -1.526
H 0.557 -0.893 0.894
H -1.595 -0.856 1.937
H -2.094 0.383 0.730

12
O=C(CF)NCF conformer 2, 19.6 kJ/mol
O -2.203 0.614 -0.252
C -1.053 0.234 -0.237
C -0.180 0.391 -1.470
F 0.505 -0.775 -1.769
N -0.494 -0.337 0.878
C 0.894 -0.460 1.121
F 1.455 0.764 1.483
H 0.550 1.186 -1.314
H -0.833 0.635 -2.301
H -1.109 -0.313 1.677
H 1.055 -1.140 1.951
H 1.413 -0.799 0.233

12
O=C(CF)NCF conformer 3, 25.6 kJ/mol
O -0.670 -0.822 -2.045
C -0.224 -0.441 -0.993
C 0.692 -1.295 -0.130
F 0.915 -2.492 -0.744
N -0.498 0.818 -0.498
C -0.221 1.243 0.818
F -1.102 0.688 1.744
H 1.649 -0.793 0.014
H 0.228 -1.473 0.841
H -1.216 1.301 -1.013
H -0.329 2.321 0.882
H 0.778 0.945 1.125

O=C(CF)NC[N+](=O)[O-]

| conformer | shape | energy above the lowest (kJ/mol) |
| --- | --- | --- |
| 1 | O1-C2-C3-F4 -180°; O1-C2-N5-C6 10°; C2-N5-C6-N7 81°; N5-C6-N7-O8 -178° | 0.0 |
| 2 | O1-C2-C3-F4 -169°; O1-C2-N5-C6 -165°; C2-N5-C6-N7 61°; N5-C6-N7-O8 -8° | 22.7 |

14
O=C(CF)NC[N+](=O)[O-] conformer 1, 0.0 kJ/mol
O 0.177 1.140 -1.412
C -0.386 0.179 -0.937
C -1.772 -0.209 -1.397
F -2.235 -1.329 -0.729
N 0.168 -0.634 0.010
C 1.375 -0.248 0.624
N 1.167 0.771 1.741
O 2.191 1.165 2.269
O 0.033 1.101 2.026
H -1.745 -0.421 -2.463
H -2.447 0.620 -1.201
H -0.433 -1.305 0.456
H 2.027 0.253 -0.083
H 1.881 -1.081 1.098

14
O=C(CF)NC[N+](=O)[O-] conformer 2, 22.7 kJ/mol
O -1.047 0.308 -2.308
C -0.796 0.155 -1.133
C -1.368 -1.064 -0.443
F -1.254 -1.048 0.936
N -0.020 1.065 -0.454
C 0.611 0.913 0.802
N 1.635 -0.218 0.833
O 1.707 -0.963 -0.126
O 2.291 -0.290 1.855
H -2.421 -1.123 -0.702
H -0.841 -1.936 -0.823
H 0.396 1.725 -1.092
H 1.176 1.805 1.048
H -0.070 0.672 1.607

O=C(CF)NCc1ccccc1

| conformer | shape | energy above the lowest (kJ/mol) |
| --- | --- | --- |
| 1 | O1-C2-C3-F4 180°; O1-C2-N5-C6 -4°; C2-N5-C6-C7 -92°; N5-C6-C7-C8 -104° | 0.0 |
| 2 | O1-C2-C3-F4 178°; O1-C2-N5-C6 -1°; C2-N5-C6-C7 -138°; N5-C6-C7-C8 -115° | 2.1 |
| 3 | O1-C2-C3-F4 -179°; O1-C2-N5-C6 1°; C2-N5-C6-C7 -180°; N5-C6-C7-C8 -88° | 3.4 |
| 4 | O1-C2-C3-F4 -11°; O1-C2-N5-C6 -10°; C2-N5-C6-C7 -89°; N5-C6-C7-C8 -103° | 22.5 |
| 5 | O1-C2-C3-F4 0°; O1-C2-N5-C6 3°; C2-N5-C6-C7 -173°; N5-C6-C7-C8 84° | 25.7 |

O=C(CO)NCBr

| conformer | shape | energy above the lowest (kJ/mol) |
| --- | --- | --- |
| 1 | O1-C2-C3-O4 -6°; C2-C3-O4-H10 7°; O1-C2-N5-C6 -11°; C2-N5-C6-Br7 -89°; hydrogen bond O4-H···O1 2.03 Å | 0.0 |
| 2 | O1-C2-C3-O4 180°; C2-C3-O4-H10 -171°; O1-C2-N5-C6 -8°; C2-N5-C6-Br7 -90° | 0.3 |
| 3 | O1-C2-C3-O4 169°; C2-C3-O4-H10 -91°; O1-C2-N5-C6 -9°; C2-N5-C6-Br7 -90° | 0.6 |
| 4 | O1-C2-C3-O4 1°; C2-C3-O4-H10 0°; O1-C2-N5-C6 169°; C2-N5-C6-Br7 -80°; hydrogen bond O4-H···O1 1.99 Å | 5.4 |

13
O=C(CO)NCBr conformer 1, 0.0 kJ/mol
O -0.151 1.476 -0.489
C -0.181 0.268 -0.372
C -0.369 -0.629 -1.579
O -0.633 0.137 -2.715
N -0.067 -0.369 0.831
C 0.314 0.338 1.995
Br 2.269 0.400 2.242
H 0.544 -1.221 -1.708
H -1.193 -1.322 -1.389
H -0.512 1.057 -2.442
H 0.046 -1.368 0.824
H -0.065 -0.137 2.889
H -0.002 1.369 1.912

13
O=C(CO)NCBr conformer 2, 0.3 kJ/mol
O -0.049 0.447 1.815
C 0.193 0.333 0.632
C 1.532 0.757 0.069
O 1.570 0.524 -1.329
N -0.694 -0.152 -0.282
C -1.920 -0.712 0.131
Br -1.796 -2.654 0.470
H 2.292 0.183 0.599
H 1.663 1.813 0.308
H 2.463 0.664 -1.643
H -0.352 -0.308 -1.215
H -2.221 -0.280 1.076
H -2.681 -0.614 -0.631

13
O=C(CO)NCBr conformer 3, 0.6 kJ/mol
O 1.399 -0.665 -1.059
C 0.472 -0.023 -0.610
C -0.433 0.801 -1.510
O -1.603 1.273 -0.864
N 0.180 0.065 0.720
C 0.844 -0.743 1.665
Br -0.074 -2.465 1.970
H 0.135 1.670 -1.837
H -0.656 0.198 -2.389
H -2.300 0.628 -0.986
H -0.670 0.543 0.966
H 0.879 -0.274 2.639
H 1.827 -1.007 1.297

13
O=C(CO)NCBr conformer 4, 5.4 kJ/mol
O 0.117 -2.136 0.100
C 0.017 -0.933 -0.034
C 1.167 -0.123 -0.601
O 2.233 -0.969 -0.909
N -1.136 -0.270 0.292
C -1.258 1.132 0.376
Br -0.577 1.897 2.072
H 0.826 0.405 -1.497
H 1.468 0.627 0.137
H 1.937 -1.858 -0.668
H -1.807 -0.835 0.788
H -2.297 1.430 0.342
H -0.691 1.632 -0.398

O=C(CO)NCCc1ccccc1

| conformer | shape | energy above the lowest (kJ/mol) |
| --- | --- | --- |
| 1 | O1-C2-C3-O4 3°; C2-C3-O4-H16 -3°; O1-C2-N5-C6 -8°; C2-N5-C6-C7 -75°; N5-C6-C7-C8 -57°; hydrogen bond O4-H···O1 1.99 Å | 0.0 |
| 2 | O1-C2-C3-O4 159°; C2-C3-O4-H16 -72°; O1-C2-N5-C6 -16°; C2-N5-C6-C7 -62°; N5-C6-C7-C8 -45° | 2.1 |
| 3 | O1-C2-C3-O4 -3°; C2-C3-O4-H16 3°; O1-C2-N5-C6 6°; C2-N5-C6-C7 -160°; N5-C6-C7-C8 -59°; hydrogen bond O4-H···O1 1.98 Å | 3.3 |
| 4 | O1-C2-C3-O4 1°; C2-C3-O4-H16 -1°; O1-C2-N5-C6 -2°; C2-N5-C6-C7 -79°; N5-C6-C7-C8 177°; hydrogen bond O4-H···O1 1.99 Å | 4.3 |
| 5 | O1-C2-C3-O4 159°; C2-C3-O4-H16 -73°; O1-C2-N5-C6 -21°; C2-N5-C6-C7 -105°; N5-C6-C7-C8 45°; hydrogen bond N5-H···O4 2.18 Å | 5.7 |